Computed heats of reaction (isolated molecules, 298.15 K, machine-learned potential, ±0.03 eV)

reaction,type,reaction enthalpy (eV),Gibbs energy of reaction (eV)
CC(=O)NC1CC(C#N)CCC1=O + O (water) = CC(=O)NC1CC(C(N)=O)CCC1=O,addition of water to the C≡N bond,-0.909,-0.373
CC(=O)NC1CC(C#N)CCC1=O + C (methane) = C#N (hydrogen cyanide) + CC(=O)NC1CC(C)CCC1=O,exchange of groups with methane,0.318,0.299
CC#CC=CN(C)CCC + Br (hydrogen bromide) = CC#CC(Br)CN(C)CCC,addition of hydrogen bromide to the C=C bond,-0.225,0.248
CC#CC=CN(C)CCC + O (water) = CC#CC(O)CN(C)CCC,addition of water to the C=C bond,-0.014,0.482
C=CCNC=Cc1ccc(OC)cc1 + [H][H] (hydrogen) = C=CCNCCc1ccc(OC)cc1,hydrogenation of the C=C bond,-0.949,-0.587
C=CCNC=Cc1ccc(OC)cc1 + C (methane) = C=C (ethylene) + CCNC=Cc1ccc(OC)cc1,exchange of groups with methane,0.189,0.121
CC(=O)c1cc(Cc2ccccc2)on1 + O[N+](=O)[O-] (nitric acid) = CC(=O)c1noc(Cc2ccccc2)c1[N+](=O)[O-] + O (water),nitration of the aromatic ring with nitric acid,-0.872,-0.780
CC(=O)c1cc(Cc2ccccc2)on1 + C#N (hydrogen cyanide) = CC(O)(C#N)c1cc(Cc2ccccc2)on1,addition of hydrogen cyanide to the carbonyl group,-0.355,0.157
Brc1ncccc1-c1ccccc1 + Cl (hydrogen chloride) = Clc1ncccc1-c1ccccc1 + Br (hydrogen bromide),exchange of bromine for chlorine,0.000,0.008
Brc1ncccc1-c1ccccc1 + ClCl (chlorine) = Clc1ccnc(Br)c1-c1ccccc1 + Cl (hydrogen chloride),chlorination of the aromatic ring,-1.232,-1.204
CC(C)(C)c1cccc(CC(F)F)c1 + ClCl (chlorine) = CC(C)(C)c1cccc(C(Cl)C(F)F)c1 + Cl (hydrogen chloride),chlorination of a saturated carbon,-1.128,-1.090
CC(C)(C)c1cccc(CC(F)F)c1 + O[N+](=O)[O-] (nitric acid) = CC(C)(C)c1cc(CC(F)F)ccc1[N+](=O)[O-] + O (water),nitration of the aromatic ring with nitric acid,-1.015,-0.947
NCC(N)CC(=O)O = CC(N)CN + O=C=O (carbon dioxide),loss of carbon dioxide,-0.198,-0.696
NCC(N)CC(=O)O + ClCl (chlorine) = NCC(N)C(Cl)C(=O)O + Cl (hydrogen chloride),chlorination of a saturated carbon,-1.034,-1.053
CCC(=O)SCC1CC1 + [H][H] (hydrogen) = CCC(=O)SCC(C)C,opening of the three-membered ring with hydrogen,-1.653,-1.309
CCC(=O)SCC1CC1 + ClCl (chlorine) = CCC(=O)SC(Cl)C1CC1 + Cl (hydrogen chloride),chlorination of a saturated carbon,-1.189,-1.165